Computed bond dissociation enthalpy by substituent (gas phase, 298.15 K, from a machine-learned potential, ±0.02 eV)

{"substituent": "aminomethyl", "molecule": "NCC(=O)CCl", "product": "NC[C]=O + [CH2]Cl", "bond_dissociation_enthalpy_ev": 3.411}
{"substituent": "H", "molecule": "O=CCCl", "product": "[CH]=O + [CH2]Cl", "bond_dissociation_enthalpy_ev": 3.439}
{"substituent": "2-thienyl", "molecule": "O=C(CCl)c1cccs1", "product": "O=[C]c1cccs1 + [CH2]Cl", "bond_dissociation_enthalpy_ev": 3.441}
{"substituent": "allyl", "molecule": "C=CCC(=O)CCl", "product": "C=CC[C]=O + [CH2]Cl", "bond_dissociation_enthalpy_ev": 3.448}
{"substituent": "methyl", "molecule": "CC(=O)CCl", "product": "C[C]=O + [CH2]Cl", "bond_dissociation_enthalpy_ev": 3.451}
{"substituent": "cyano", "molecule": "N#CC(=O)CCl", "product": "N#C[C]=O + [CH2]Cl", "bond_dissociation_enthalpy_ev": 3.495}
{"substituent": "chloro", "molecule": "O=C(Cl)CCl", "product": "O=[C]Cl + [CH2]Cl", "bond_dissociation_enthalpy_ev": 3.497}
{"substituent": "2-oxopropyl", "molecule": "CC(=O)CC(=O)CCl", "product": "CC(=O)C[C]=O + [CH2]Cl", "bond_dissociation_enthalpy_ev": 3.522}

{"substituent": "methoxy", "molecule": "COc1cccc(CCC(C)=O)c1", "product": "COc1cccc([CH]CC(C)=O)c1 + [H]", "bond_dissociation_enthalpy_ev": 3.806}
{"substituent": "H", "molecule": "CC(=O)CCc1ccccc1", "product": "CC(=O)C[CH]c1ccccc1 + [H]", "bond_dissociation_enthalpy_ev": 3.832}
{"substituent": "acetoxy", "molecule": "CC(=O)CCc1cccc(OC(C)=O)c1", "product": "CC(=O)C[CH]c1cccc(OC(C)=O)c1 + [H]", "bond_dissociation_enthalpy_ev": 3.837}
{"substituent": "chloro", "molecule": "CC(=O)CCc1cccc(Cl)c1", "product": "CC(=O)C[CH]c1cccc(Cl)c1 + [H]", "bond_dissociation_enthalpy_ev": 3.837}
{"substituent": "methylsulfonyl", "molecule": "CC(=O)CCc1cccc(S(C)(=O)=O)c1", "product": "CC(=O)C[CH]c1cccc(S(C)(=O)=O)c1 + [H]", "bond_dissociation_enthalpy_ev": 3.857}
{"substituent": "carboxy", "molecule": "CC(=O)CCc1cccc(C(=O)O)c1", "product": "CC(=O)C[CH]c1cccc(C(=O)O)c1 + [H]", "bond_dissociation_enthalpy_ev": 3.864}
{"substituent": "dimethylphosphino", "molecule": "CC(=O)CCc1cccc(P(C)C)c1", "product": "CC(=O)C[CH]c1cccc(P(C)C)c1 + [H]", "bond_dissociation_enthalpy_ev": 3.864}
{"substituent": "cyano", "molecule": "CC(=O)CCc1cccc(C#N)c1", "product": "CC(=O)C[CH]c1cccc(C#N)c1 + [H]", "bond_dissociation_enthalpy_ev": 3.866}